Computed enthalpies of homolysis (gas phase, 298.15 K, ±0.02 eV)

NCCS(=O)(=O)NCC=O:

bond: radicals formed; enthalpy of homolysis (eV)
C-N: [NH2] + [CH2]CS(=O)(=O)NCC=O; 3.697
C-C: [CH2]N + [CH2]S(=O)(=O)NCC=O; 3.702
C-S: [CH2]CN + O=CCN[S](=O)=O; 3.282
N-S: NCC[S](=O)=O + [NH]CC=O; 3.215
C-N: [NH]S(=O)(=O)CCN + [CH2]C=O; 3.516
C-C: [CH2]NS(=O)(=O)CCN + [CH]=O; 3.327
N-H: [NH]CCS(=O)(=O)NCC=O + [H]; 4.366
C-H: N[CH]CS(=O)(=O)NCC=O + [H]; 3.900
C-H: NC[CH]S(=O)(=O)NCC=O + [H]; 4.259
N-H: NCCS(=O)(=O)[N]CC=O + [H]; 4.451
C-H: NCCS(=O)(=O)N[CH]C=O + [H]; 3.532
C-H: NCCS(=O)(=O)NC[C]=O + [H]; 3.781

NCCS(=O)(=O)NCCO:

C-N: [NH2] + [CH2]CS(=O)(=O)NCCO; 3.814
C-C: [CH2]N + [CH2]S(=O)(=O)NCCO; 3.807
C-S: [CH2]CN + O=[S](=O)NCCO; 3.361
N-S: NCC[S](=O)=O + [NH]CCO; 3.309
C-N: [NH]S(=O)(=O)CCN + [CH2]CO; 4.011
C-C: [CH2]NS(=O)(=O)CCN + [CH2]O; 3.649
C-O: [CH2]CNS(=O)(=O)CCN + [OH]; 4.259
N-H: [NH]CCS(=O)(=O)NCCO + [H]; 4.306
C-H: N[CH]CS(=O)(=O)NCCO + [H]; 3.987
C-H: NC[CH]S(=O)(=O)NCCO + [H]; 4.319
N-H: NCCS(=O)(=O)[N]CCO + [H]; 4.474
C-H: NCCS(=O)(=O)N[CH]CO + [H]; 4.222
C-H: NCCS(=O)(=O)NC[CH]O + [H]; 4.036
O-H: NCCS(=O)(=O)NCC[O] + [H]; 4.683

NCCS(=O)(=O)NCF:

C-N: [NH2] + [CH2]CS(=O)(=O)NCF; 3.685
C-C: [CH2]N + [CH2]S(=O)(=O)NCF; 3.708
C-S: [CH2]CN + O=[S](=O)NCF; 3.334
N-S: NCC[S](=O)=O + [NH]CF; 3.237
C-N: [NH]S(=O)(=O)CCN + [CH2]F; 4.115
C-F: [CH2]NS(=O)(=O)CCN + [F]; 4.800
N-H: [NH]CCS(=O)(=O)NCF + [H]; 4.366
C-H: N[CH]CS(=O)(=O)NCF + [H]; 3.815
C-H: NC[CH]S(=O)(=O)NCF + [H]; 4.304
N-H: NCCS(=O)(=O)[N]CF + [H]; 4.573
C-H: NCCS(=O)(=O)N[CH]F + [H]; 4.359

NCCS(=O)(=O)NCN:

C-N: [NH2] + [CH2]CS(=O)(=O)NCN; 3.744
C-C: [CH2]N + [CH2]S(=O)(=O)NCN; 3.790
C-S: [CH2]CN + NCN[S](=O)=O; 3.287
N-S: NCC[S](=O)=O + [NH]CN; 3.268
C-N: [NH]S(=O)(=O)CCN + [CH2]N; 3.719
C-N: [CH2]NS(=O)(=O)CCN + [NH2]; 3.636
N-H: [NH]CCS(=O)(=O)NCN + [H]; 4.414
C-H: N[CH]CS(=O)(=O)NCN + [H]; 3.905
C-H: NC[CH]S(=O)(=O)NCN + [H]; 4.386
N-H: NCCS(=O)(=O)[N]CN + [H]; 4.455
C-H: N[CH]NS(=O)(=O)CCN + [H]; 4.032
N-H: [NH]CNS(=O)(=O)CCN + [H]; 4.486